**Calculated geometry (isolated molecules, Å, at the energy minimum)**

CC(=O)[C@H]1CN[C@@H]2C[C@](C)(C(=O)N[C@@H]3CCCCN3)CCC[C@H]2C1, C19H33N3O2

57
C19H33N3O2
C 4.6009 0.2109 -0.7460
H 2.3304 0.8582 0.1978
H 5.0312 0.7716 0.0851
C -1.5490 1.1643 0.7441
C -0.0440 1.2009 0.9760
H -1.5549 0.4655 -1.2429
H 4.0750 0.9155 -1.3973
H 1.6441 0.0098 3.7744
H -2.3568 -1.8280 1.7821
C 5.0648 -1.3859 -2.6206
H -1.2338 -0.2709 3.0521
H -3.8956 -0.2549 0.5635
C -1.9396 0.1043 -0.2824
H -7.2008 0.6177 -1.8300
C 1.1984 0.7555 3.1165
H 4.0703 -1.4459 0.5207
H 5.8359 -1.9609 -3.1345
H 3.5553 -2.9241 -2.7703
C -3.4785 2.4920 0.2201
H 4.5636 -0.7606 -3.3623
C -6.1559 0.8393 -2.0234
H -6.0882 1.5754 -2.8264
C -5.5149 1.4204 -0.7881
H -3.9176 2.2900 1.2055
H -1.6862 3.1885 0.8636
C -4.0009 1.4498 -0.7582
H -3.6388 1.6919 -1.7624
H 0.4219 1.1787 -0.0118
C -1.3222 -1.7338 1.4434
N 2.5397 -0.0778 0.4957
C -0.5441 -0.8713 2.4578
C 4.0430 -2.3249 -2.0027
C 5.6858 -0.5066 -1.5413
C 3.5864 -0.7815 -0.2078
H -0.0415 -1.5380 3.1573
H 6.2731 -1.1313 -0.8624
H -1.7916 -2.0043 -0.6298
N 3.0158 -1.5460 -1.3122
H 0.4532 1.3153 3.6833
C -3.4603 0.0573 -0.3916
H 0.2081 2.1719 1.4117
N -2.0171 2.4567 0.2465
H 2.3354 -2.1808 -0.9090
O 1.7327 -1.9564 1.4332
H -5.6324 -0.0543 -2.3598
H -0.2619 -1.2274 -0.3496
H -0.8980 -2.7368 1.4557
H 6.3719 0.2188 -1.9791
H 1.9789 1.4466 2.7984
O -6.1827 1.8404 0.1328
H -3.8036 3.4860 -0.0858
C -1.2989 -1.2541 -0.0058
C 1.6251 -0.7534 1.2406
C 0.5260 0.0833 1.9060
H -3.7579 -0.6795 -1.1410
H -2.0592 0.9292 1.6895
H 4.5597 -3.0162 -1.3191

Rotational constants (GHz): 0.456, 0.104, 0.098

CC(=O)[C@H]1CN[C@H]2CCC[C@H]21, C9H15NO

26
C9H15NO
C 0.4330 -1.7504 0.0812
C -1.5036 1.9073 -0.2672
C -0.4020 0.6316 1.4275
H 1.7482 0.3045 -2.3078
H 1.4442 -1.9058 1.9675
H -2.5444 1.0980 1.4903
H 0.4194 -3.3108 1.5483
H 1.4751 1.3754 0.6186
C 0.9090 -0.2558 -1.8905
C 0.6247 0.7844 0.2820
H 1.9838 -3.0414 0.7453
H -0.3199 -0.3079 1.9736
H 2.2257 -0.6365 -0.1733
H -0.2382 1.4320 2.1514
C -0.1554 1.5176 -0.8625
N -0.2911 0.5658 -1.9657
C -1.7724 0.8208 0.7744
C 1.0999 -2.5570 1.1642
H -2.2727 1.9869 -1.0343
O -0.6355 -2.0828 -0.3907
C 1.1646 -0.5122 -0.3939
H 0.7845 -1.1717 -2.4642
H 0.4063 2.3803 -1.2238
H -1.0771 -0.0445 -1.7667
H -1.4211 2.8771 0.2270
H -2.0851 -0.1050 0.2891

Rotational constants (GHz): 1.728, 1.047, 0.862

CC(=O)[C@H]1CNC[C@H](C[C@@H]2CNc3oc(C(C)(C)C)nc32)C1, C17H27N3O2

49
C17H27N3O2
C 1.3207 -1.1202 0.9219
H -0.2325 3.2171 -4.2256
N 0.4226 -2.4239 -0.9318
H -1.4733 0.7758 -2.7755
H 3.1116 0.0547 0.5792
C 1.7831 1.2403 1.7759
C -1.5978 4.1597 -2.0579
C 0.8955 1.8178 0.7201
C -1.9394 1.7556 -2.6686
C -0.9096 2.8020 -2.2312
N -0.6611 1.3423 2.4068
O -1.4192 -1.7778 2.2726
H 0.1720 -4.2351 1.8934
H -1.1762 0.4673 2.4214
C 1.2442 -2.3578 1.8132
H 0.5008 -2.6409 -1.9157
H 0.7012 1.9532 -3.4068
N 0.9383 2.2059 -0.6181
C 2.3845 -0.1134 1.3783
C -0.3082 2.3808 -0.9276
H -2.7461 1.6739 -1.9421
H -2.3213 -4.4512 0.8449
C 0.1571 -3.3043 1.3139
C 0.4213 -3.6523 -0.1505
H 0.9475 3.6399 -2.9719
H 2.2052 -2.8811 1.7952
H 1.5050 -0.6546 -1.1672
H 2.4978 -2.0258 -0.6342
C 0.7297 1.1587 2.9470
H 1.3843 -4.1825 -0.2016
C -2.3848 -3.3642 0.8014
C 1.5140 -1.5388 -0.5288
H 0.3453 -0.6356 0.9592
C -0.3792 1.7644 1.1145
H -2.3667 2.0416 -3.6301
H -0.3427 -4.3223 -0.5425
H 0.7824 0.2112 3.4800
H 2.9450 -0.5131 2.2281
H -3.3202 -3.0225 1.2331
O -1.2003 2.1316 0.1068
H 2.5890 1.9097 2.0787
H -2.3393 -3.0685 -0.2474
H -0.8769 4.9208 -1.7603
H 1.0456 -2.0684 2.8451
C 0.1987 2.9097 -3.2725
H -2.0519 4.4655 -3.0011
C -1.2346 -2.7181 1.5257
H 0.9172 1.9648 3.6528
H -2.3782 4.1077 -1.2999

Rotational constants (GHz): 0.424, 0.201, 0.182

CC(=O)[C@H]1CNC[C@@H](C[C@@H]2CNc3oc(C(C)(C)C)nc32)C1, C17H27N3O2

49
C17H27N3O2
N -1.7917 -0.7948 -3.5568
H -1.5977 -3.8153 0.8135
H -0.7530 -5.3634 0.6896
H -1.7953 -1.2547 -4.4566
H 2.4250 3.7851 3.8167
H -1.5822 2.6164 -1.6474
H -1.6148 -4.7116 -0.7099
H 0.9980 1.3110 2.1266
C -1.4256 1.5931 -1.2889
H -0.1470 4.1182 2.1750
C 0.2791 -3.7344 -0.2763
C -0.9111 1.6280 0.1460
C -0.9569 -1.3738 -2.6093
C -1.0053 -4.4485 0.1532
H -2.0736 2.8517 3.0104
H 2.0127 -4.1603 -1.5138
C -0.1116 3.0761 2.5340
O -0.9078 -2.6288 -2.1183
H -2.8622 1.9539 1.0046
N 0.3445 -1.2709 -0.8155
N -1.3956 2.4035 2.4095
C 1.1072 -3.3658 0.9498
H 0.4952 3.2327 -0.1865
H 0.3950 1.4680 -2.4438
C 2.2946 2.9654 1.8494
H -0.4749 0.6306 -4.4388
H 2.0208 -2.8491 0.6626
C -0.0676 -2.4818 -1.0163
C -1.2101 0.5883 -3.6335
H -2.0015 1.3075 -3.8327
C -0.2180 -0.5458 -1.8656
C 2.8970 2.9925 3.2344
H 1.3527 -5.5668 -0.6692
H 0.5473 -2.7108 1.6155
H 0.5192 -4.9163 -2.0863
C -0.4991 0.8694 -2.2701
H 3.9603 3.1995 3.1622
H -1.9620 3.4339 0.6316
C -1.8714 2.4096 1.0313
H -2.4005 1.0952 -1.3056
C 1.0916 -4.6500 -1.1986
H 2.7250 2.0537 3.7591
C 0.9297 2.3200 1.7055
H -0.8700 0.6044 0.5282
H 0.1682 3.0922 3.5871
O 2.8768 3.4540 0.9054
H 1.2093 1.6342 -0.3052
C 0.4871 2.2297 0.2526
H 1.3703 -4.2748 1.4911

Rotational constants (GHz): 0.376, 0.166, 0.139

CC(=O)[C@H]1CNCC[C@H]1NC(=O)c1cocc1Br, C12H15BrN2O3

33
C12H15BrN2O3
C -0.5741 1.2902 0.8557
O -2.4269 -0.2053 1.0885
H 1.5033 0.8963 1.0933
C -1.8337 0.5902 0.3842
Br 0.1377 -3.5174 -1.5553
H -0.3969 -1.2855 2.0514
C 1.8762 -0.5452 -3.6906
H -1.6724 2.6495 2.1411
H 0.4666 -1.4883 -0.1626
C 1.3044 -2.6236 -3.9994
O 1.5775 1.1542 -1.4688
C -0.7955 2.0050 2.2038
N -0.9402 1.1245 3.3487
H -1.5141 0.7872 -1.7174
C 0.1987 0.2240 3.4624
H -0.2878 2.0272 0.1039
H 0.0666 2.6530 2.3839
C 1.2334 -0.0148 -1.3549
C 0.5952 0.2964 0.9909
H 2.2924 0.3967 -3.9944
H -3.1849 0.3375 -1.2566
O 1.8688 -1.5435 -4.5992
H -2.5739 1.9980 -1.0299
C 0.9607 -2.3159 -2.7268
C 1.3338 -0.9427 -2.5083
H 1.2136 -3.5187 -4.5845
H 1.3507 -1.2087 2.3167
C 0.4458 -0.6076 2.2045
H -1.7793 0.5709 3.2217
C -2.3185 0.9373 -0.9960
H 0.0430 -0.4303 4.3187
N 0.7474 -0.5222 -0.2016
H 1.0825 0.8317 3.6768

Rotational constants (GHz): 0.560, 0.203, 0.180

CC(=O)[C@H]1CNCCc2ccccc21, C12H15NO

29
C12H15NO
C -0.1874 -1.3823 0.3318
H 1.2669 3.1610 -1.5792
C -0.6465 1.7294 0.3290
C -0.0147 -2.6244 0.9409
H -0.7508 -3.3978 0.7622
C 0.6552 0.9981 -0.0329
C 0.7689 -0.3817 0.5625
H -2.4959 -0.1030 0.9637
N -1.7733 1.2885 -0.4785
H -0.8186 1.5960 1.4059
H -0.5130 2.7959 0.1470
H 1.1814 -3.8667 2.2184
C 1.0751 -2.8930 1.7614
H 1.4654 1.6007 0.3933
H -1.9748 -2.0833 -0.5531
C 2.0212 -1.9039 1.9843
O 1.1410 0.0334 -2.1781
H -3.2582 -0.1305 -0.6317
C 0.8920 1.0316 -1.5428
H -2.5140 1.9714 -0.4016
H -1.0693 -0.9780 -1.5762
C -2.3041 -0.0221 -0.1163
H 1.3194 2.3426 -3.1650
C 1.8594 -0.6603 1.3843
C 0.8204 2.3863 -2.2019
H 2.5975 0.1134 1.5557
C -1.3893 -1.1631 -0.5495
H -0.2304 2.6350 -2.3514
H 2.8763 -2.0934 2.6174

Rotational constants (GHz): 1.123, 0.593, 0.492